**Calculated bond strengths (isolated molecules, 298.15 K, from a machine-learned potential, ±2 kJ/mol)**

Nc1cc([N+](=O)[O-])ccn1

bond	radicals formed	bond dissociation enthalpy (kJ/mol)
C-N	amino radical, [NH2] + O=[N+]([O-])c1c[c]ncc1	448
N-H	[NH]c1cc([N+](=O)[O-])ccn1 + hydrogen atom, [H]	407
C-H	Nc1[c]c([N+](=O)[O-])ccn1 + hydrogen atom, [H]	485
C-H	Nc1cc([N+](=O)[O-])[c]cn1 + hydrogen atom, [H]	492
C-H	Nc1cc([N+](=O)[O-])c[c]n1 + hydrogen atom, [H]	454
C-N	Nc1c[c]ccn1 + O=[N+][O-]	299

Nc1ccnc(C(=O)O)c1

bond	radicals formed	bond dissociation enthalpy (kJ/mol)
C-N	amino radical, [NH2] + O=C(O)c1c[c]ccn1	452
C-C	Nc1c[c]ncc1 + O=[C]O	435
C-O	Nc1ccnc([C]=O)c1 + hydroxyl radical, [OH]	476
N-H	[NH]c1ccnc(C(=O)O)c1 + hydrogen atom, [H]	411
C-H	Nc1[c]cnc(C(=O)O)c1 + hydrogen atom, [H]	480
C-H	Nc1c[c]nc(C(=O)O)c1 + hydrogen atom, [H]	457
O-H	Nc1ccnc(C([O])=O)c1 + hydrogen atom, [H]	474
C-H	Nc1[c]c(C(=O)O)ncc1 + hydrogen atom, [H]	487

Nc1ccnc(C2CC2)c1

bond	radicals formed	bond dissociation enthalpy (kJ/mol)
C-N	amino radical, [NH2] + [c]1ccnc(C2CC2)c1	443
C-C	Nc1c[c]ncc1 + [CH]1CC1	464
N-H	[NH]c1ccnc(C2CC2)c1 + hydrogen atom, [H]	401
C-H	Nc1[c]cnc(C2CC2)c1 + hydrogen atom, [H]	478
C-H	Nc1c[c]nc(C2CC2)c1 + hydrogen atom, [H]	447
C-H	Nc1ccnc([C]2CC2)c1 + hydrogen atom, [H]	427
C-H	Nc1ccnc(C2[CH]C2)c1 + hydrogen atom, [H]	455
C-H	Nc1[c]c(C2CC2)ncc1 + hydrogen atom, [H]	475

Nc1ccnc(C=O)c1

bond	radicals formed	bond dissociation enthalpy (kJ/mol)
C-N	amino radical, [NH2] + O=Cc1c[c]ccn1	448
C-C	Nc1c[c]ncc1 + formyl radical, [CH]=O	396
N-H	[NH]c1ccnc(C=O)c1 + hydrogen atom, [H]	407
C-H	Nc1[c]cnc(C=O)c1 + hydrogen atom, [H]	477
C-H	Nc1c[c]nc(C=O)c1 + hydrogen atom, [H]	452
C-H	Nc1ccnc([C]=O)c1 + hydrogen atom, [H]	391
C-H	Nc1[c]c(C=O)ncc1 + hydrogen atom, [H]	484

Nc1ccnc(CO)c1

bond	radicals formed	bond dissociation enthalpy (kJ/mol)
C-N	amino radical, [NH2] + OCc1c[c]ccn1	446
C-C	Nc1c[c]ncc1 + [CH2]O	411
C-O	[CH2]c1cc(N)ccn1 + hydroxyl radical, [OH]	359
N-H	[NH]c1ccnc(CO)c1 + hydrogen atom, [H]	405
C-H	Nc1[c]cnc(CO)c1 + hydrogen atom, [H]	479
C-H	Nc1c[c]nc(CO)c1 + hydrogen atom, [H]	453
C-H	Nc1ccnc([CH]O)c1 + hydrogen atom, [H]	336
O-H	Nc1ccnc(C[O])c1 + hydrogen atom, [H]	445
C-H	Nc1[c]c(CO)ncc1 + hydrogen atom, [H]	477

Nc1ccnc(N)c1

bond	radicals formed	bond dissociation enthalpy (kJ/mol)
C-N	amino radical, [NH2] + Nc1c[c]ccn1	443
C-N	Nc1c[c]ncc1 + amino radical, [NH2]	439
N-H	[NH]c1ccnc(N)c1 + hydrogen atom, [H]	401
C-H	Nc1[c]cnc(N)c1 + hydrogen atom, [H]	481
C-H	Nc1c[c]nc(N)c1 + hydrogen atom, [H]	450
N-H	[NH]c1cc(N)ccn1 + hydrogen atom, [H]	399
C-H	Nc1[c]c(N)ncc1 + hydrogen atom, [H]	476

Nc1ccnc([N+](=O)[O-])c1

bond	radicals formed	bond dissociation enthalpy (kJ/mol)
C-N	amino radical, [NH2] + O=[N+]([O-])c1c[c]ccn1	453
N-H	[NH]c1ccnc([N+](=O)[O-])c1 + hydrogen atom, [H]	411
C-H	Nc1[c]cnc([N+](=O)[O-])c1 + hydrogen atom, [H]	480
C-H	Nc1c[c]nc([N+](=O)[O-])c1 + hydrogen atom, [H]	455
C-H	Nc1[c]c([N+](=O)[O-])ncc1 + hydrogen atom, [H]	484
C-N	Nc1c[c]ncc1 + O=[N+][O-]	281

O=C(O)c1cc(-c2ccccc2)ccn1

bond	radicals formed	bond dissociation enthalpy (kJ/mol)
C-O	O=[C]c1cc(-c2ccccc2)ccn1 + hydroxyl radical, [OH]	473
C-C	O=[C]O + [c]1cc(-c2ccccc2)ccn1	432
C-C	O=C(O)c1c[c]ccn1 + phenyl radical, [c]1ccccc1	497
O-H	[O]C(=O)c1cc(-c2ccccc2)ccn1 + hydrogen atom, [H]	472
C-H	O=C(O)c1[c]c(-c2ccccc2)ccn1 + hydrogen atom, [H]	483
C-H	O=C(O)c1cc(-c2[c]cccc2)ccn1 + hydrogen atom, [H]	471
C-H	O=C(O)c1cc(-c2c[c]ccc2)ccn1 + hydrogen atom, [H]	473
C-H	O=C(O)c1cc(-c2cc[c]cc2)ccn1 + hydrogen atom, [H]	474
C-H	O=C(O)c1cc(-c2ccccc2)[c]cn1 + hydrogen atom, [H]	476
C-H	O=C(O)c1cc(-c2ccccc2)c[c]n1 + hydrogen atom, [H]	457